Bond lengths and angles, calculated (isolated molecules, atoms numbered as in the SMILES, hydrogens last)

**FC(F)(F)/C=C/c1cccc(OC(F)(F)F)c1**

| bond | length (Å) |
| --- | --- |
| F1-C2 | 1.341 |
| C2-F3 | 1.341 |
| C2-F4 | 1.335 |
| C2-C5 | 1.489 |
| C5=C6 | 1.333 |
| C6-C7 | 1.467 |
| C7:C8 | 1.393 |
| C8:C9 | 1.391 |
| C9:C10 | 1.385 |
| C10:C11 | 1.391 |
| C11-O12 | 1.390 |
| O12-C13 | 1.347 |
| C13-F14 | 1.318 |
| C13-F15 | 1.334 |
| C13-F16 | 1.333 |
| C11:C17 | 1.383 |
| C17:C7 | 1.401 |
| C5-H18 | 1.081 |
| C6-H19 | 1.083 |
| C8-H20 | 1.081 |
| C9-H21 | 1.080 |
| C10-H22 | 1.080 |
| C17-H23 | 1.078 |

| angle | value (degrees) |
| --- | --- |
| F1-C2-F3 | 106.6 |
| F1-C2-F4 | 107.3 |
| F1-C2-C5 | 111.1 |
| F3-C2-F4 | 107.3 |
| F3-C2-C5 | 111.1 |
| F4-C2-C5 | 113.1 |
| C2-C5-C6 | 122.5 |
| C5-C6-C7 | 125.8 |
| C6-C7-C8 | 118.6 |
| C6-C7-C17 | 121.8 |
| C8-C7-C17 | 119.6 |
| C7-C8-C9 | 120.4 |
| C8-C9-C10 | 120.2 |
| C9-C10-C11 | 119.1 |

**FC(F)(F)/C=C\c1cccc(OC(F)(F)F)c1**

| bond | length (Å) |
| --- | --- |
| F1-C2 | 1.334 |
| C2-F3 | 1.345 |
| C2-F4 | 1.338 |
| C2-C5 | 1.496 |
| C5=C6 | 1.337 |
| C6-C7 | 1.471 |
| C7:C8 | 1.398 |
| C8:C9 | 1.388 |
| C9:C10 | 1.389 |
| C10:C11 | 1.385 |
| C11-O12 | 1.399 |
| O12-C13 | 1.349 |
| C13-F14 | 1.332 |
| C13-F15 | 1.319 |
| C13-F16 | 1.334 |
| C11:C17 | 1.383 |
| C17:C7 | 1.397 |
| C5-H18 | 1.080 |
| C6-H19 | 1.084 |
| C8-H20 | 1.082 |
| C9-H21 | 1.080 |
| C10-H22 | 1.080 |
| C17-H23 | 1.079 |

| angle | value (degrees) |
| --- | --- |
| F1-C2-F3 | 107.0 |
| F1-C2-F4 | 107.2 |
| F1-C2-C5 | 113.6 |
| F3-C2-F4 | 106.7 |
| F3-C2-C5 | 112.2 |
| F4-C2-C5 | 109.7 |
| C2-C5-C6 | 127.3 |
| C5-C6-C7 | 130.0 |
| C6-C7-C8 | 118.0 |
| C6-C7-C17 | 122.9 |
| C8-C7-C17 | 119.0 |
| C7-C8-C9 | 120.9 |
| C8-C9-C10 | 120.1 |
| C9-C10-C11 | 118.5 |

**FC(F)(F)O/C=C\c1cccc(-c2ccco2)c1**

| bond | length (Å) |
| --- | --- |
| F1-C2 | 1.333 |
| C2-F3 | 1.333 |
| C2-F4 | 1.318 |
| C2-O5 | 1.348 |
| O5-C6 | 1.387 |
| C6=C7 | 1.333 |
| C7-C8 | 1.463 |
| C8:C9 | 1.401 |
| C9:C10 | 1.387 |
| C10:C11 | 1.389 |
| C11:C12 | 1.397 |
| C12-C13 | 1.456 |
| C13:C14 | 1.363 |
| C14:C15 | 1.429 |
| C15:C16 | 1.355 |
| C16:O17 | 1.359 |
| C12:C18 | 1.396 |
| C18:C8 | 1.397 |
| O17:C13 | 1.364 |
| C6-H19 | 1.079 |
| C7-H20 | 1.082 |
| C9-H21 | 1.082 |
| C10-H22 | 1.081 |
| C11-H23 | 1.080 |
| C14-H24 | 1.076 |
| C15-H25 | 1.075 |
| C16-H26 | 1.074 |
| C18-H27 | 1.078 |

| angle | value (degrees) |
| --- | --- |
| F1-C2-F3 | 107.0 |
| F1-C2-F4 | 108.8 |
| F1-C2-O5 | 112.2 |
| F3-C2-F4 | 108.7 |
| F3-C2-O5 | 112.2 |
| F4-C2-O5 | 107.8 |
| C2-O5-C6 | 115.5 |
| O5-C6-C7 | 122.1 |
| C6-C7-C8 | 130.5 |
| C7-C8-C9 | 117.5 |
| C7-C8-C18 | 124.0 |
| C9-C8-C18 | 118.6 |
| C8-C9-C10 | 120.7 |
| C9-C10-C11 | 120.4 |

**FC(F)(F)O/C=C/c1ccccc1**

| bond | length (Å) |
| --- | --- |
| F1-C2 | 1.334 |
| C2-F3 | 1.317 |
| C2-F4 | 1.336 |
| C2-O5 | 1.346 |
| O5-C6 | 1.387 |
| C6=C7 | 1.329 |
| C7-C8 | 1.466 |
| C8:C9 | 1.399 |
| C9:C10 | 1.387 |
| C10:C11 | 1.392 |
| C11:C12 | 1.389 |
| C12:C13 | 1.390 |
| C13:C8 | 1.397 |
| C6-H14 | 1.080 |
| C7-H15 | 1.083 |
| C9-H16 | 1.081 |
| C10-H17 | 1.081 |
| C11-H18 | 1.080 |
| C12-H19 | 1.081 |
| C13-H20 | 1.082 |

| angle | value (degrees) |
| --- | --- |
| F1-C2-F3 | 108.8 |
| F1-C2-F4 | 106.8 |
| F1-C2-O5 | 112.3 |
| F3-C2-F4 | 108.6 |
| F3-C2-O5 | 108.1 |
| F4-C2-O5 | 112.2 |
| C2-O5-C6 | 115.4 |
| O5-C6-C7 | 119.2 |
| C6-C7-C8 | 124.2 |
| C7-C8-C9 | 122.6 |
| C7-C8-C13 | 118.9 |
| C9-C8-C13 | 118.5 |
| C8-C9-C10 | 120.6 |
| C9-C10-C11 | 120.4 |

**FC(F)(F)Oc1cccc(/C=C/CCl)c1**

| bond | length (Å) |
| --- | --- |
| F1-C2 | 1.319 |
| C2-F3 | 1.333 |
| C2-F4 | 1.335 |
| C2-O5 | 1.345 |
| O5-C6 | 1.392 |
| C6:C7 | 1.390 |
| C7:C8 | 1.385 |
| C8:C9 | 1.391 |
| C9:C10 | 1.394 |
| C10-C11 | 1.467 |
| C11=C12 | 1.337 |
| C12-C13 | 1.485 |
| C13-Cl14 | 1.798 |
| C10:C15 | 1.401 |
| C15:C6 | 1.382 |
| C7-H16 | 1.079 |
| C8-H17 | 1.080 |
| C9-H18 | 1.081 |
| C11-H19 | 1.085 |
| C12-H20 | 1.083 |
| C13-H21 | 1.086 |
| C13-H22 | 1.086 |
| C15-H23 | 1.077 |

| angle | value (degrees) |
| --- | --- |
| F1-C2-F3 | 108.4 |
| F1-C2-F4 | 108.2 |
| F1-C2-O5 | 107.4 |
| F3-C2-F4 | 107.2 |
| F3-C2-O5 | 112.7 |
| F4-C2-O5 | 112.8 |
| C2-O5-C6 | 120.6 |
| O5-C6-C7 | 113.7 |
| O5-C6-C15 | 124.6 |
| C7-C6-C15 | 121.8 |
| C6-C7-C8 | 118.9 |
| C7-C8-C9 | 120.3 |
| C8-C9-C10 | 120.5 |
| C9-C10-C11 | 119.0 |